Conformers, computed (gas phase, atoms numbered as in the SMILES, hydrogens last, ±0.4 kJ/mol):

CNC[C@@](NOB(O)O)(Oc1ccnn1C(=O)OC)[N+](=O)[O-]

| conformer | shape | ΔE (kJ/mol) |
| --- | --- | --- |
| 1 | C1-N2-C3-C4 -124°; N2-C3-C4-N5 56°; C3-C4-N5-O6 41°; C4-N5-O6-B7 128°; N5-O6-B7-O8 178° | 0.00 |
| 2 | C1-N2-C3-C4 -109°; N2-C3-C4-N5 167°; C3-C4-N5-O6 40°; C4-N5-O6-B7 122°; N5-O6-B7-O8 -179° | 23.33 |
| 3 | C1-N2-C3-C4 -158°; N2-C3-C4-N5 51°; C3-C4-N5-O6 52°; C4-N5-O6-B7 127°; N5-O6-B7-O8 -177° | 30.31 |
| 4 | C1-N2-C3-C4 172°; N2-C3-C4-N5 -65°; C3-C4-N5-O6 -68°; C4-N5-O6-B7 117°; N5-O6-B7-O8 -7° | 35.82 |
| 5 | C1-N2-C3-C4 180°; N2-C3-C4-N5 28°; C3-C4-N5-O6 162°; C4-N5-O6-B7 107°; N5-O6-B7-O8 178° | 42.22 |

CNC[C@@H](OC(=O)c1ccc(NN)cc1)[C@@H]1CCCCN1

| conformer | shape | ΔE (kJ/mol) |
| --- | --- | --- |
| 1 | C1-N2-C3-C4 179°; N2-C3-C4-O5 180°; C3-C4-O5-C6 -84°; C4-O5-C6-O7 2°; O5-C6-C8-C9 -179°; C4 on C16 equatorial | 0.00 |
| 2 | C1-N2-C3-C4 76°; N2-C3-C4-O5 -69°; C3-C4-O5-C6 -149°; C4-O5-C6-O7 0°; O5-C6-C8-C9 -4°; C4 on C16 equatorial; hydrogen bond N2-H···N21 2.29 Å | 0.85 |
| 3 | C1-N2-C3-C4 -172°; N2-C3-C4-O5 171°; C3-C4-O5-C6 72°; C4-O5-C6-O7 1°; O5-C6-C8-C9 1°; C4 on C16 equatorial; hydrogen bond N21-H···O7 2.10 Å | 2.15 |
| 4 | C1-N2-C3-C4 179°; N2-C3-C4-O5 58°; C3-C4-O5-C6 69°; C4-O5-C6-O7 3°; O5-C6-C8-C9 179°; C4 on C16 equatorial | 7.64 |
| 5 | C1-N2-C3-C4 -82°; N2-C3-C4-O5 77°; C3-C4-O5-C6 -132°; C4-O5-C6-O7 -3°; O5-C6-C8-C9 -5°; C4 on C16 axial | 11.41 |